A distorted molecule, calculated positions (Å) and forces (eV/Å, ±0.009). Atoms in the order of the SMILES, hydrogens last

CSCON=O:

Energy above the relaxed shape: 0.522 eV

atom x y z Fx Fy Fz
C1 -1.070 -0.975 -1.122 -0.066 -0.610 -3.430
S2 -0.210 -1.303 0.333 -0.608 -1.835 1.810
C3 0.958 -0.064 0.379 3.094 1.580 -2.035
O4 0.464 1.303 0.439 0.463 -1.230 1.796
N5 0.416 1.602 1.931 -0.479 0.570 -1.247
O6 -0.105 2.626 2.079 0.132 -0.044 0.484
H7 -0.376 -1.046 -2.045 -1.007 -0.097 1.356
H8 -1.913 -1.707 -1.279 0.996 0.744 0.392
H9 -1.458 0.020 -1.152 -0.449 0.595 0.181
H10 1.597 -0.011 -0.563 -0.959 -0.344 0.747
H11 1.744 -0.348 1.130 -1.117 0.670 -0.054